Calculated electron affinities of radicals (isolated molecules, 298.15 K, ±0.5 kcal/mol)

radical	anion	electron affinity (kcal/mol)
[O]S(=O)(=O)OCC1CO1	O=S(=O)([O-])OCC1CO1	114.8